## Calculated heats of reaction (isolated molecules, 298.15 K, ±0.8 kcal/mol)

reaction	type	heat of reaction (kcal/mol)	Gibbs energy of reaction (kcal/mol)
C=CC(CC#N)=NC + water, O = C=CC(CC(N)=O)=NC	addition of water to the C≡N bond	-20.0	-8.5
C=CC(CC#N)=NC + hydrogen, [H][H] = CCC(CC#N)=NC	hydrogenation of the C=C bond	-29.4	-20.6
C=CC(CC#N)=NC + chlorine, ClCl = C=CC(CC#N)=NCCl + hydrogen chloride, Cl	chlorination of a saturated carbon	-27.7	-26.7
C=CC(CC#N)=NC + hydrogen chloride, Cl = CN=C(CC#N)C(C)Cl	addition of hydrogen chloride to the C=C bond	-14.7	-4.1
C=CC(CC#N)=NC + hydrogen bromide, Br = CN=C(CC#N)C(C)Br	addition of hydrogen bromide to the C=C bond	-16.9	-6.2
C=CC(CC#N)=NC + methane, C = C=CC(C)=NC + acetonitrile, CC#N	exchange of groups with methane	-0.6	-2.3
C=CC(CC#N)=NC + water, O = CN=C(CC#N)C(C)O	addition of water to the C=C bond	-10.3	1.5
C=CC(CC#N)=NC + hydrogen, [H][H] = C=CC(CC#N)NC	hydrogenation of the C=N bond	-21.1	-12.2
COc1ccc(N)cc1C(=O)O + nitric acid, O[N+](=O)[O-] = COc1ccc(N)c([N+](=O)[O-])c1C(=O)O + water, O	nitration of the aromatic ring with nitric acid	-23.8	-22.1
COc1ccc(N)cc1C(=O)O + methylamine, CN = CNC(=O)c1cc(N)ccc1OC + water, O	condensation of the acid with methylamine	-8.7	-7.9
COc1ccc(N)cc1C(=O)O + methanol, CO = COC(=O)c1cc(N)ccc1OC + water, O	esterification with methanol	-2.2	-1.1
COc1ccc(N)cc1C(=O)O + chlorine, ClCl = COc1cc(Cl)c(N)cc1C(=O)O + hydrogen chloride, Cl	chlorination of the aromatic ring	-30.1	-29.5
COc1ccc(N)cc1C(=O)O = COc1ccc(N)cc1 + carbon dioxide, O=C=O	loss of carbon dioxide	-5.4	-16.3
COc1ccc(N)cc1C(=O)O + chlorine, ClCl = Nc1ccc(OCCl)c(C(=O)O)c1 + hydrogen chloride, Cl	chlorination of a saturated carbon	-28.8	-27.8
COc1ccc(N)cc1C(=O)O + methane, C = COc1ccc(N)cc1C + formic acid, O=CO	exchange of groups with methane	8.0	5.6
COc1ccc(N)cc1C(=O)O + chlorine, ClCl = COc1ccc(N)c(Cl)c1C(=O)O + hydrogen chloride, Cl	chlorination of the aromatic ring	-24.7	-24.5
NCCNc1cccc(C(F)(F)F)c1 + chlorine, ClCl = NCCNc1ccc(Cl)c(C(F)(F)F)c1 + hydrogen chloride, Cl	chlorination of the aromatic ring	-26.2	-25.4
NCCNc1cccc(C(F)(F)F)c1 + nitric acid, O[N+](=O)[O-] = NCCNc1ccc([N+](=O)[O-])c(C(F)(F)F)c1 + water, O	nitration of the aromatic ring with nitric acid	-24.3	-22.3
NCCNc1cccc(C(F)(F)F)c1 + nitric acid, O[N+](=O)[O-] = NCCNc1cc(C(F)(F)F)ccc1[N+](=O)[O-] + water, O	nitration of the aromatic ring with nitric acid	-30.4	-28.7
NCCNc1cccc(C(F)(F)F)c1 + chlorine, ClCl = NCCNc1cccc(C(F)(F)F)c1Cl + hydrogen chloride, Cl	chlorination of the aromatic ring	-27.1	-26.1
NCCNc1cccc(C(F)(F)F)c1 + methane, C = ethylamine, CCN + CNc1cccc(C(F)(F)F)c1	exchange of groups with methane	6.3	4.0
NCCNc1cccc(C(F)(F)F)c1 + chlorine, ClCl = NCC(Cl)Nc1cccc(C(F)(F)F)c1 + hydrogen chloride, Cl	chlorination of a saturated carbon	-32.6	-31.8
NCCNc1cccc(C(F)(F)F)c1 + chlorine, ClCl = NC(Cl)CNc1cccc(C(F)(F)F)c1 + hydrogen chloride, Cl	chlorination of a saturated carbon	-34.8	-33.7
NCCNc1cccc(C(F)(F)F)c1 + methane, C = Cc1cccc(NCCN)c1 + fluoroform, FC(F)F	exchange of groups with methane	6.3	3.7